Geometry of C#CCC/C(=N\C)c1ccc(F)cc1, C12H12FN (calculated, isolated molecules, Å, at the energy minimum):

26
C#CCC/C(=N\C)c1ccc(F)cc1
C -0.668 2.815 -3.570
C -0.836 2.014 -2.685
C -0.995 1.030 -1.618
C 0.262 0.160 -1.451
C 0.091 -0.824 -0.318
N -0.307 -2.030 -0.465
C -0.605 -2.527 -1.797
C 0.365 -0.355 1.068
C 0.734 0.962 1.346
C 0.972 1.384 2.651
C 0.839 0.467 3.673
F 1.065 0.863 4.936
C 0.477 -0.850 3.440
C 0.240 -1.252 2.137
H -0.532 3.524 -4.348
H -1.219 1.543 -0.682
H -1.854 0.392 -1.835
H 0.455 -0.369 -2.381
H 1.122 0.802 -1.272
H -1.210 -1.840 -2.391
H -1.145 -3.465 -1.704
H 0.318 -2.727 -2.346
H 0.840 1.685 0.551
H 1.254 2.402 2.874
H 0.386 -1.534 4.271
H -0.048 -2.269 1.919

Rotational constants (GHz): 1.116, 0.365, 0.283